Heats of reaction, computed (isolated molecules, 298.15 K, ±0.8 kcal/mol)

reaction: type; reaction enthalpy (kcal/mol); ΔG (kcal/mol)
- C=C(c1ccc(C)cc1[N+](=O)[O-])C1CO1 + O ⇌ C=C(c1ccc(C)cc1)C1CO1 + O[N+](=O)[O-]: reverse of the nitration of the aromatic ring with nitric acid; 26.4; 25.0
- Cc1ccc(C(CBr)C2CO2)cc1 ⇌ C=C(c1ccc(C)cc1)C1CO1 + Br: reverse of the addition of hydrogen bromide to the C=C bond; 13.5; 2.9